Geometry of O/C(=C\CF)CC1CCC1, C8H13FO (calculated, gas phase, Å, at the energy minimum)

Rotational constants (GHz): 2.936, 0.609, 0.582

23
C8H13FO
H 2.70 0.13 -1.00
H -2.79 1.13 0.31
C 1.86 -0.08 1.27
H -0.45 1.14 1.24
H 1.27 -0.18 2.17
C 3.23 -0.65 1.27
H 4.01 0.12 1.38
O 1.94 0.73 -0.97
H -1.38 -1.17 0.72
H -0.83 -1.83 -0.83
H -3.65 -1.13 -0.33
C -2.81 -0.71 -0.88
H 3.36 -1.39 2.05
C 1.32 0.57 0.23
H -2.91 -0.96 -1.93
H 0.03 2.21 -0.08
C -0.05 1.17 0.23
H -0.61 0.48 -1.73
F 3.51 -1.28 0.04
C -2.49 0.79 -0.68
C -0.99 0.43 -0.71
H -2.87 1.50 -1.42
C -1.39 -1.02 -0.36